Proton affinities, computed (gas phase, 298.15 K, from a machine-learned potential, ±3 kJ/mol):

**FC(CCc1ccccc1)c1ccncc1**

ion formed,atom,proton affinity (kJ/mol)
FC(CCc1ccccc1)c1cc[nH+]cc1,N,955

**FC(COc1ccccc1)C1CCC1**

ion formed,atom,proton affinity (kJ/mol)
FC(C[OH+]c1ccccc1)C1CCC1,O,813

**FC(Cc1ccccc1)Oc1ccccc1**

ion formed,atom,proton affinity (kJ/mol)
FC(Cc1ccccc1)[OH+]c1ccccc1,O,804

**FC(Cl)CS**

ion formed,atom,proton affinity (kJ/mol)
FC(Cl)C[SH2+],S,763